Electron affinities of radicals, computed (gas phase, 298.15 K, ±0.5 kcal/mol)

| radical | anion | electron affinity (kcal/mol) |
| --- | --- | --- |
| C=C[C](N)C(=O)NCCN | C=C[C-](N)C(=O)NCCN | 31.4 |
| C=CC(N)C(=O)NCC[NH] | C=CC(N)C(=O)NCC[NH-] | 35.9 |
| COC(=O)CC=C[CH]C(N)=O | COC(=O)CC=C[CH-]C(N)=O | 39.4 |
| C=CC([NH])C(=O)NCCN | C=CC([NH-])C(=O)NCCN | 42.4 |
| COC(=O)[CH]C=CCC(N)=O | COC(=O)[CH-]C=CCC(N)=O | 49.1 |
| COc1cc(C[O])no1 | COc1cc(C[O-])no1 | 53.1 |
| COC(=O)CC=CCC([NH])=O | COC(=O)CC=CCC([NH-])=O | 69.1 |
| C=CC(N)C(=O)[N]CCN | C=CC(N)C(=O)[N-]CCN | 70.5 |